**Reaction enthalpies from bond strengths (computed, gas phase, 298.15 K, bond dissociation enthalpies in kJ/mol, ±2 kJ/mol)**

N#Cc1ccc(CN)o1 + BrBr (bromine) -> NCBr + N#Cc1ccc(Br)o1: ΔH -8.5 kJ/mol
  broken: C-C in N#Cc1ccc(CN)o1 442.6, Br-Br in BrBr (bromine) 192.5
  formed: C-Br in NCBr 285.1, C-Br in N#Cc1ccc(Br)o1 358.5

NC(=O)c1ccc(N)o1 + Br (hydrogen bromide) -> NBr + Nc1ccc(C=O)o1: ΔH 179.5 kJ/mol
  broken: N-C in NC(=O)c1ccc(N)o1 410.5, Br-H in Br (hydrogen bromide) 364.7
  formed: N-Br in NBr 217.8, C-H in Nc1ccc(C=O)o1 377.9